Electron affinities of radicals, computed (isolated molecules, 298.15 K, machine-learned potential, ±0.5 kcal/mol)

radical: anion, electron affinity (kcal/mol)
- [CH2]C(=O)OC1CCNC1: [CH2-]C(=O)OC1CCNC1, 43.7
- CC(=O)OC1CC[N]C1: CC(=O)OC1CC[N-]C1, 20.7